Conformers (computed, isolated molecules, atoms numbered as in the SMILES, hydrogens last, ±0.1 kcal/mol):

**CCO[C@@H]1CS[C@@H]2CC[C@@H](F)[C@@]12OCc1nnon1**

conformer	shape	ΔE (kcal/mol)
1	C1-C2-O3-C4 179°; C2-O3-C4-C5 -159°; C10-C12-O13-C14 74°; C12-O13-C14-C15 -137°; O13-C14-C15-N16 64°	0.00
2	C1-C2-O3-C4 -174°; C2-O3-C4-C5 -72°; C10-C12-O13-C14 71°; C12-O13-C14-C15 -137°; O13-C14-C15-N16 64°	0.10
3	C1-C2-O3-C4 -174°; C2-O3-C4-C5 -67°; C10-C12-O13-C14 68°; C12-O13-C14-C15 111°; O13-C14-C15-N16 -168°	0.88
4	C1-C2-O3-C4 82°; C2-O3-C4-C5 -155°; C10-C12-O13-C14 73°; C12-O13-C14-C15 -138°; O13-C14-C15-N16 65°	0.95
5	C1-C2-O3-C4 -83°; C2-O3-C4-C5 -90°; C10-C12-O13-C14 73°; C12-O13-C14-C15 -137°; O13-C14-C15-N16 65°	1.17

**CCO[C@@H]1CS[C@@H]2CC[C@H](F)[C@]12OCc1nnon1**

conformer	shape	ΔE (kcal/mol)
1	C1-C2-O3-C4 179°; C2-O3-C4-C5 -91°; C10-C12-O13-C14 78°; C12-O13-C14-C15 90°; O13-C14-C15-N16 54°	0.00
2	C1-C2-O3-C4 -79°; C2-O3-C4-C5 -74°; C10-C12-O13-C14 -65°; C12-O13-C14-C15 109°; O13-C14-C15-N16 62°	0.46
3	C1-C2-O3-C4 -67°; C2-O3-C4-C5 -59°; C10-C12-O13-C14 -75°; C12-O13-C14-C15 91°; O13-C14-C15-N16 47°	0.73
4	C1-C2-O3-C4 69°; C2-O3-C4-C5 -103°; C10-C12-O13-C14 -64°; C12-O13-C14-C15 141°; O13-C14-C15-N16 -65°	0.92

**CCO[C@@H]1CS[C@H]2CC[C@@H](F)[C@@]21OCc1nnon1**

conformer	shape	ΔE (kcal/mol)
1	C1-C2-O3-C4 180°; C2-O3-C4-C5 -83°; C10-C12-O13-C14 -68°; C12-O13-C14-C15 -138°; O13-C14-C15-N16 67°	0.00
2	C1-C2-O3-C4 -174°; C2-O3-C4-C5 -147°; C10-C12-O13-C14 -70°; C12-O13-C14-C15 -135°; O13-C14-C15-N16 67°	0.53
3	C1-C2-O3-C4 -81°; C2-O3-C4-C5 -84°; C10-C12-O13-C14 -68°; C12-O13-C14-C15 -135°; O13-C14-C15-N16 68°	1.01

**C=CC(=C)N(C)C**

conformer	shape	ΔE (kcal/mol)
1	C1-C2-C3-C4 -158°; C2-C3-N5-C6 -165°	0.00
2	C1-C2-C3-C4 -42°; C2-C3-N5-C6 -50°	0.16

**Nc1nnc2c(C(F)(F)F)nc(F)cc2c1S(=O)(=O)CB(O)O**

conformer	shape	ΔE (kcal/mol)
1	H24-N1-C2-N3 -170°; C5-C6-C7-F8 -61°; C15-C16-S17-O18 40°; C16-S17-C20-B21 -172°; S17-C20-B21-O22 36°; hydrogen bond N1-H···O19 1.94 Å; hydrogen bond O22-H···O19 2.04 Å	0.00
2	H24-N1-C2-N3 177°; C5-C6-C7-F8 60°; C15-C16-S17-O18 -179°; C16-S17-C20-B21 65°; S17-C20-B21-O22 39°; hydrogen bond N1-H···O18 1.96 Å; hydrogen bond O22-H···O18 2.02 Å	0.44
3	H24-N1-C2-N3 -3°; C5-C6-C7-F8 -179°; C15-C16-S17-O18 -178°; C16-S17-C20-B21 64°; S17-C20-B21-O22 39°; hydrogen bond N1-H···O18 1.96 Å; hydrogen bond O22-H···O18 2.03 Å	3.76
4	H24-N1-C2-N3 -5°; C5-C6-C7-F8 60°; C15-C16-S17-O18 175°; C16-S17-C20-B21 -70°; S17-C20-B21-O22 63°; hydrogen bond N1-H···O18 1.93 Å	4.95
5	H24-N1-C2-N3 0°; C5-C6-C7-F8 60°; C15-C16-S17-O18 -175°; C16-S17-C20-B21 40°; S17-C20-B21-O22 -115°; hydrogen bond N1-H···O18 1.92 Å	5.59

**CC(=O)/C=C(\O)NC(C)=O**

conformer	shape	ΔE (kcal/mol)
1	C1-C2-C4-C5 179°; C4-C5-O6-H15 0°; C4-C5-N7-C8 -1°; C5-N7-C8-C9 -180°; hydrogen bond O6-H···O3 1.55 Å	0.00
2	C1-C2-C4-C5 179°; C4-C5-O6-H15 0°; C4-C5-N7-C8 -1°; C5-N7-C8-C9 -177°; hydrogen bond O6-H···O3 1.53 Å	0.09
3	C1-C2-C4-C5 -179°; C4-C5-O6-H15 0°; C4-C5-N7-C8 179°; C5-N7-C8-C9 -1°; hydrogen bond O6-H···O3 1.45 Å	1.55
4	C1-C2-C4-C5 178°; C4-C5-O6-H15 0°; C4-C5-N7-C8 0°; C5-N7-C8-C9 1°; hydrogen bond O6-H···O3 1.51 Å	3.08
5	C1-C2-C4-C5 -179°; C4-C5-O6-H15 0°; C4-C5-N7-C8 -3°; C5-N7-C8-C9 -2°; hydrogen bond O6-H···O3 1.52 Å	3.09